## Isomers, computed (gas phase, 298.15 K)

### C11H13N3O5 (±3 kJ/mol)

{"isomer": "COC(=O)c1cc(C(C)(C)[C@H](O)c2nnon2)co1", "enthalpy_above_the_lowest_of_these_kj_per_mol": 275}
{"isomer": "COC(=O)c1cc(OCNC(C)=O)cnc1/C=N\\O", "enthalpy_above_the_lowest_of_these_kj_per_mol": 124}
{"isomer": "O=C(C[C@]1(O)C[C@H]2C[C@@]2(O)N1)c1cn(C(=O)O)cn1", "enthalpy_above_the_lowest_of_these_kj_per_mol": 0}

### C7H9N3O4S (±3 kJ/mol)

{"isomer": "COCC(=O)c1cc(S(C)(=O)=O)nnn1", "enthalpy_above_the_lowest_of_these_kj_per_mol": 351}
{"isomer": "NCNS(=O)(=O)c1cccc([N+](=O)[O-])c1", "enthalpy_above_the_lowest_of_these_kj_per_mol": 320}
{"isomer": "COc1nncn1C(=O)O[C@H]1CSCO1", "enthalpy_above_the_lowest_of_these_kj_per_mol": 136}
{"isomer": "NCc1ccc(S(=O)(=O)NC(=O)O)cn1", "enthalpy_above_the_lowest_of_these_kj_per_mol": 0}

### C11H8F3NO3 (±1.2 kJ/mol)

{"isomer": "O=C1NC(=O)[C@H](c2ccccc2)[C@@H]1OC(F)(F)F", "enthalpy_above_the_lowest_of_these_kj_per_mol": 4}
{"isomer": "O=C1NC(=O)[C@H](c2ccccc2)[C@H]1OC(F)(F)F", "enthalpy_above_the_lowest_of_these_kj_per_mol": 0}

### C10H11NO3S (±3 kJ/mol)

{"isomer": "CS[C@H](C=O)Cc1ccc([N+](=O)[O-])cc1", "enthalpy_above_the_lowest_of_these_kj_per_mol": 391}
{"isomer": "CS(=O)(=O)OCCc1ccc(C#N)cc1", "enthalpy_above_the_lowest_of_these_kj_per_mol": 143}
{"isomer": "C[C@H](OS(C)(=O)=O)c1ccc(C#N)cc1", "enthalpy_above_the_lowest_of_these_kj_per_mol": 134}
{"isomer": "CSCC(=O)Nc1cccc(C(=O)O)c1", "enthalpy_above_the_lowest_of_these_kj_per_mol": 0}

### C4H7N5O (±0.8 kJ/mol)

{"isomer": "CN/C(=N\\O)c1nnc[nH]1", "enthalpy_above_the_lowest_of_these_kj_per_mol": 3}
{"isomer": "CN/C(=N/O)c1nnc[nH]1", "enthalpy_above_the_lowest_of_these_kj_per_mol": 0}

### C12H19N3O (±1.1 kJ/mol)

{"isomer": "CC(=O)[C@H]([C@H](C)c1cncnn1)C(C)(C)C", "enthalpy_above_the_lowest_of_these_kj_per_mol": 2}
{"isomer": "CC(=O)[C@H]([C@@H](C)c1cncnn1)C(C)(C)C", "enthalpy_above_the_lowest_of_these_kj_per_mol": 0}

### C14H19N4P (±3 kJ/mol)

{"isomer": "CC(C)c1cc(C#N)ncc1/N=N/C1(P(C)C)CC1", "enthalpy_above_the_lowest_of_these_kj_per_mol": 101}
{"isomer": "CN(CNc1ccccc1P(C)C)c1cccnn1", "enthalpy_above_the_lowest_of_these_kj_per_mol": 0}

### C8H13NO3 (±0.9 kJ/mol)

{"isomer": "NC(=O)[C@]12CCO[C@@H]1[C@H](O)CC2", "enthalpy_above_the_lowest_of_these_kj_per_mol": 63}
{"isomer": "NC(=O)[C@]12CCO[C@@H]1[C@@H](O)CC2", "enthalpy_above_the_lowest_of_these_kj_per_mol": 58}
{"isomer": "NC(=O)[C@]12CCO[C@H]1[C@@H](O)CC2", "enthalpy_above_the_lowest_of_these_kj_per_mol": 4}
{"isomer": "NC(=O)[C@]12CCO[C@H]1[C@H](O)CC2", "enthalpy_above_the_lowest_of_these_kj_per_mol": 0}